Effects of one substituent, computed (isolated molecules, 298.15 K, machine-learned potential, ±0.5 kcal/mol)

Bond dissociation enthalpy

substituent: molecule; product; bond dissociation enthalpy (kcal/mol)
- ethyl: CCc1cscc1N; CCc1cs[c]c1N + [H]; 117.9
- tert-butyl: CC(C)(C)c1cscc1N; CC(C)(C)c1cs[c]c1N + [H]; 117.9
- isopropyl: CC(C)c1cscc1N; CC(C)c1cs[c]c1N + [H]; 118.2
- mercapto: Nc1cscc1S; Nc1[c]scc1S + [H]; 118.2
- phenyl: Nc1cscc1-c1ccccc1; Nc1[c]scc1-c1ccccc1 + [H]; 118.3
- bromo: Nc1cscc1Br; Nc1[c]scc1Br + [H]; 118.5
- methylsulfonyl: CS(=O)(=O)c1cscc1N; CS(=O)(=O)c1cs[c]c1N + [H]; 118.8
- ethynyl: C#Cc1cscc1N; C#Cc1cs[c]c1N + [H]; 118.8

- ethynyl: C#CC(O)(C[N+](=O)[O-])OC; C#C[C](O)OC + [CH2][N+](=O)[O-]; 78.7
- 4-(trifluoromethyl)phenyl: COC(O)(C[N+](=O)[O-])c1ccc(C(F)(F)F)cc1; CO[C](O)c1ccc(C(F)(F)F)cc1 + [CH2][N+](=O)[O-]; 79.8
- 4-fluorophenyl: COC(O)(C[N+](=O)[O-])c1ccc(F)cc1; CO[C](O)c1ccc(F)cc1 + [CH2][N+](=O)[O-]; 81.8
- chloromethyl: COC(O)(CCl)C[N+](=O)[O-]; CO[C](O)CCl + [CH2][N+](=O)[O-]; 86.3
- mercapto: COC(O)(S)C[N+](=O)[O-]; CO[C](O)S + [CH2][N+](=O)[O-]; 86.4
- trifluoromethoxy: COC(O)(C[N+](=O)[O-])OC(F)(F)F; CO[C](O)OC(F)(F)F + [CH2][N+](=O)[O-]; 88.8
- ethyl: CCC(O)(C[N+](=O)[O-])OC; CC[C](O)OC + [CH2][N+](=O)[O-]; 88.9
- H: COC(O)C[N+](=O)[O-]; CO[CH]O + [CH2][N+](=O)[O-]; 89.5

Deprotonation enthalpy

substituent: molecule; product; deprotonation enthalpy (kcal/mol)
- cyano: N#CNC(=O)NCF; N#C[N-]C(=O)NCF; 322.9
- 4-(trifluoromethyl)phenyl: O=C(NCF)Nc1ccc(C(F)(F)F)cc1; O=C([N-]c1ccc(C(F)(F)F)cc1)NCF; 331.9
- 4-chlorophenyl: O=C(NCF)Nc1ccc(Cl)cc1; O=C([N-]c1ccc(Cl)cc1)NCF; 335.5
- methoxycarbonyl: COC(=O)NC(=O)NCF; COC(=O)[N-]C(=O)NCF; 341.7
- propargyl: C#CCNC(=O)NCF; C#CC[N-]C(=O)NCF; 347.9
- aminomethyl: NCNC(=O)NCF; NC[N-]C(=O)NCF; 350.7
- allyl: C=CCNC(=O)NCF; C=CC[N-]C(=O)NCF; 351.9
- H: NC(=O)NCF; [NH-]C(=O)NCF; 354.6